Computed conformers of CC[C@@H]1OC[C@@H]2C[C@@H](Cl)[C@@H]3[C@H](Cl)OCC[C@]23N1C (gas phase, atoms numbered as in the SMILES, hydrogens last, ±0.004 eV)

| conformer | shape | energy above the lowest (eV) |
| --- | --- | --- |
| 1 | C1-C2-C3-O4 57° | 0.000 |
| 2 | C1-C2-C3-O4 57° | 0.066 |
| 3 | C1-C2-C3-O4 -63° | 0.137 |
| 4 | C1-C2-C3-O4 -164° | 0.184 |
| 5 | C1-C2-C3-O4 -63° | 0.196 |